**Dissociation curves (calculated, gas phase, molecules kept rigid in the shapes that they have in contact, zero with the same shapes far apart, ±0.1 kcal/mol)**

[SH-] and CC#N, S···H:

| distance (Å) | energy (kcal/mol) |
| --- | --- |
| 2.09 | -10.6 |
| 2.29 | -13.0 |
| 2.49 | -13.6 |
| 2.69 | -13.2 |
| 2.89 | -12.4 |
| 3.19 | -11.0 |
| 3.49 | -9.6 |
| 3.99 | -7.6 |
| 4.49 | -6.1 |
| 5.49 | -4.1 |
| 6.49 | -2.9 |
| 8.49 | -1.8 |

CCC(=O)S and CNC(C)=O, C···O:

| distance (Å) | energy (kcal/mol) |
| --- | --- |
| 2.66 | -4.3 |
| 2.86 | -6.9 |
| 3.06 | -7.6 |
| 3.26 | -7.2 |
| 3.46 | -6.5 |
| 3.76 | -5.2 |
| 4.06 | -4.1 |
| 4.56 | -2.7 |
| 5.06 | -1.8 |
| 6.06 | -0.9 |
| 7.06 | -0.5 |
| 9.06 | -0.2 |

C#CC#N and c1ccsc1, C···S:

| distance (Å) | energy (kcal/mol) |
| --- | --- |
| 3.28 | -2.3 |
| 3.48 | -3.7 |
| 3.68 | -4.0 |
| 3.88 | -3.8 |
| 4.08 | -3.4 |
| 4.38 | -2.7 |
| 4.68 | -2.1 |
| 5.18 | -1.3 |
| 5.68 | -0.9 |
| 6.68 | -0.4 |
| 7.68 | -0.2 |
| 9.68 | -0.1 |

N#CCC1=CC1 and FC(F)F, N···C:

| distance (Å) | energy (kcal/mol) |
| --- | --- |
| 2.86 | -2.3 |
| 3.06 | -4.0 |
| 3.26 | -4.4 |
| 3.46 | -4.2 |
| 3.66 | -3.7 |
| 3.96 | -3.0 |
| 4.26 | -2.3 |
| 4.76 | -1.6 |
| 5.26 | -1.1 |
| 6.26 | -0.5 |
| 7.26 | -0.3 |
| 9.26 | -0.1 |

O and CNC(C)=O, H···O:

| distance (Å) | energy (kcal/mol) |
| --- | --- |
| 1.47 | -3.0 |
| 1.67 | -7.3 |
| 1.87 | -8.2 |
| 2.07 | -7.8 |
| 2.27 | -6.8 |
| 2.57 | -5.2 |
| 2.87 | -4.0 |
| 3.37 | -2.5 |
| 3.87 | -1.6 |
| 4.87 | -0.8 |
| 5.87 | -0.4 |
| 7.87 | -0.2 |

C=CCCl and Fc1ccccc1, Cl···C:

| distance (Å) | energy (kcal/mol) |
| --- | --- |
| 3.28 | -1.8 |
| 3.48 | -3.5 |
| 3.68 | -3.9 |
| 3.88 | -3.7 |
| 4.08 | -3.3 |
| 4.38 | -2.5 |
| 4.68 | -1.9 |
| 5.18 | -1.2 |
| 5.68 | -0.7 |
| 6.68 | -0.3 |
| 7.68 | -0.2 |
| 9.68 | -0.1 |